Proton affinities of C#CCC(C=C)OC(=O)CC=C, calculated (isolated molecules, 298.15 K, ±2 kJ/mol):

ion formed	atom	proton affinity (kJ/mol)
C#CCC(C=C)OC(=[OH+])CC=C	O	865.2
C#CCC(C=C)[OH+]C(=O)CC=C	O	797.5